# Calculated effects of one substituent (isolated molecules, 298.15 K, from a machine-learned potential, ±0.02 eV)

## Bond dissociation enthalpy

{"substituent": "hydroxy", "molecule": "O=C(CO)CCO", "product": "O=C([CH]O)CCO + [H]", "bond_dissociation_enthalpy_ev": 3.499}
{"substituent": "4-aminophenyl", "molecule": "Nc1ccc(CC(=O)CCO)cc1", "product": "Nc1ccc([CH]C(=O)CCO)cc1 + [H]", "bond_dissociation_enthalpy_ev": 3.516}
{"substituent": "isopropenyl", "molecule": "C=C(C)CC(=O)CCO", "product": "C=C(C)[CH]C(=O)CCO + [H]", "bond_dissociation_enthalpy_ev": 3.584}
{"substituent": "methoxy", "molecule": "COCC(=O)CCO", "product": "CO[CH]C(=O)CCO + [H]", "bond_dissociation_enthalpy_ev": 3.626}
{"substituent": "phenyl", "molecule": "O=C(CCO)Cc1ccccc1", "product": "O=C([CH]c1ccccc1)CCO + [H]", "bond_dissociation_enthalpy_ev": 3.633}
{"substituent": "chloro", "molecule": "O=C(CCl)CCO", "product": "O=C([CH]Cl)CCO + [H]", "bond_dissociation_enthalpy_ev": 3.865}
{"substituent": "fluoro", "molecule": "O=C(CF)CCO", "product": "O=C([CH]F)CCO + [H]", "bond_dissociation_enthalpy_ev": 3.938}
{"substituent": "acetyl", "molecule": "CC(=O)CC(=O)CCO", "product": "CC(=O)[CH]C(=O)CCO + [H]", "bond_dissociation_enthalpy_ev": 3.983}
{"substituent": "dihydroxyboryl", "molecule": "O=C(CCO)CB(O)O", "product": "O=C([CH]B(O)O)CCO + [H]", "bond_dissociation_enthalpy_ev": 4.004}
{"substituent": "carboxymethyl", "molecule": "O=C(O)CCC(=O)CCO", "product": "O=C(O)C[CH]C(=O)CCO + [H]", "bond_dissociation_enthalpy_ev": 4.017}
{"substituent": "silyl", "molecule": "O=C(C[SiH3])CCO", "product": "O=C([CH][SiH3])CCO + [H]", "bond_dissociation_enthalpy_ev": 4.103}
{"substituent": "methylsulfinyl", "molecule": "CS(=O)CC(=O)CCO", "product": "CS(=O)[CH]C(=O)CCO + [H]", "bond_dissociation_enthalpy_ev": 4.146}

{"substituent": "isopropenyl", "molecule": "C=C(C)C(CO)C[Si](C)(C)C", "product": "C=C(C)[CH]C[Si](C)(C)C + [CH2]O", "bond_dissociation_enthalpy_ev": 3.105}
{"substituent": "dihydroxyboryl", "molecule": "C[Si](C)(C)CC(CO)B(O)O", "product": "C[Si](C)(C)C[CH]B(O)O + [CH2]O", "bond_dissociation_enthalpy_ev": 3.356}
{"substituent": "dimethylphosphino", "molecule": "CP(C)C(CO)C[Si](C)(C)C", "product": "CP(C)[CH]C[Si](C)(C)C + [CH2]O", "bond_dissociation_enthalpy_ev": 3.397}
{"substituent": "methoxymethyl", "molecule": "COCC(CO)C[Si](C)(C)C", "product": "COC[CH]C[Si](C)(C)C + [CH2]O", "bond_dissociation_enthalpy_ev": 3.624}
{"substituent": "H", "molecule": "C[Si](C)(C)CCCO", "product": "[CH2]C[Si](C)(C)C + [CH2]O", "bond_dissociation_enthalpy_ev": 3.634}
{"substituent": "carboxymethyl", "molecule": "C[Si](C)(C)CC(CO)CC(=O)O", "product": "C[Si](C)(C)C[CH]CC(=O)O + [CH2]O", "bond_dissociation_enthalpy_ev": 3.636}
{"substituent": "acetoxy", "molecule": "CC(=O)OC(CO)C[Si](C)(C)C", "product": "CC(=O)O[CH]C[Si](C)(C)C + [CH2]O", "bond_dissociation_enthalpy_ev": 3.695}

## Deprotonation enthalpy

{"substituent": "nitro", "molecule": "O=C(NC[N+](=O)[O-])OCc1ccccc1", "product": "O=C(N[CH-][N+](=O)[O-])OCc1ccccc1", "deprotonation_enthalpy_ev": 15.017}
{"substituent": "formyl", "molecule": "O=CCNC(=O)OCc1ccccc1", "product": "O=C[CH-]NC(=O)OCc1ccccc1", "deprotonation_enthalpy_ev": 15.206}
{"substituent": "acetyl", "molecule": "CC(=O)CNC(=O)OCc1ccccc1", "product": "CC(=O)[CH-]NC(=O)OCc1ccccc1", "deprotonation_enthalpy_ev": 15.325}
{"substituent": "carboxy", "molecule": "O=C(O)CNC(=O)OCc1ccccc1", "product": "O=C(O)[CH-]NC(=O)OCc1ccccc1", "deprotonation_enthalpy_ev": 15.470}
{"substituent": "cyano", "molecule": "N#CCNC(=O)OCc1ccccc1", "product": "N#C[CH-]NC(=O)OCc1ccccc1", "deprotonation_enthalpy_ev": 15.594}
{"substituent": "methoxycarbonyl", "molecule": "COC(=O)CNC(=O)OCc1ccccc1", "product": "COC(=O)[CH-]NC(=O)OCc1ccccc1", "deprotonation_enthalpy_ev": 15.639}
{"substituent": "methylsulfonyl", "molecule": "CS(=O)(=O)CNC(=O)OCc1ccccc1", "product": "CS(=O)(=O)[CH-]NC(=O)OCc1ccccc1", "deprotonation_enthalpy_ev": 15.659}
{"substituent": "carbamoyl", "molecule": "NC(=O)CNC(=O)OCc1ccccc1", "product": "NC(=O)[CH-]NC(=O)OCc1ccccc1", "deprotonation_enthalpy_ev": 15.781}